## Computed bonds broken and formed (isolated molecules, 298.15 K, bond dissociation enthalpies in kcal/mol, ±0.5 kcal/mol)

C=CCCCC(Br)OC + chlorine, ClCl -> C=CCCCC(Br)OCCl + hydrogen chloride, Cl: ΔH -30.5 kcal/mol
  broken: C-H in C=CCCCC(Br)OC 98.2, Cl-Cl in chlorine, ClCl 57.8
  formed: C-Cl in C=CCCCC(Br)OCCl 83.5, H-Cl in hydrogen chloride, Cl 103.0

C=CN(C)C + hydrogen sulfide, S -> C=C(S)N(C)C + hydrogen, [H][H]: ΔH 12.2 kcal/mol
  broken: C-H in C=CN(C)C 107.2, S-H in hydrogen sulfide, S 90.9
  formed: C-S in C=C(S)N(C)C 81.8, H-H in hydrogen, [H][H] 104.1

C=CCCC(Cl)C=C + methane, C -> C=CCCC(C)(Cl)C=C + hydrogen, [H][H]: ΔH 10.5 kcal/mol
  broken: C-H in C=CCCC(Cl)C=C 83.4, C-H in methane, C 104.7
  formed: C-C in C=CCCC(C)(Cl)C=C 73.5, H-H in hydrogen, [H][H] 104.1

COC(=O)c1ccnc(Br)n1 + methane, C -> CC(=O)c1ccnc(Br)n1 + methanol, CO: ΔH 11.7 kcal/mol
  broken: C-O in COC(=O)c1ccnc(Br)n1 102.1, C-H in methane, C 104.7
  formed: C-C in CC(=O)c1ccnc(Br)n1 90.4, O-H in methanol, CO 104.7

N#Cc1ccc(CC(=O)NO)cc1 + methane, C -> CNC(=O)Cc1ccc(C#N)cc1 + water, O: ΔH -39.2 kcal/mol
  broken: N-O in N#Cc1ccc(CC(=O)NO)cc1 70.2, C-H in methane, C 104.7
  formed: N-C in CNC(=O)Cc1ccc(C#N)cc1 95.5, O-H in water, O 118.6